**Calculated electron affinities of radicals (isolated molecules, 298.15 K, machine-learned potential, ±0.5 kcal/mol)**

{"radical": "CN(C)[CH]C=O", "anion": "CN(C)[CH-]C=O", "electron_affinity_kcal_per_mol": 26.6}
{"radical": "NC[N]CCO", "anion": "NC[N-]CCO", "electron_affinity_kcal_per_mol": 32.9}
{"radical": "NCNCC[O]", "anion": "NCNCC[O-]", "electron_affinity_kcal_per_mol": 50.0}
{"radical": "CC(=O)N(C)C[CH]C(=O)O", "anion": "CC(=O)N(C)C[CH-]C(=O)O", "electron_affinity_kcal_per_mol": 52.8}
{"radical": "[CH2]C(=O)N(C)CCC(=O)O", "anion": "[CH2-]C(=O)N(C)CCC(=O)O", "electron_affinity_kcal_per_mol": 57.9}
{"radical": "[C]#CC1CCCC(c2ccccc2)O1", "anion": "[C-]#CC1CCCC(c2ccccc2)O1", "electron_affinity_kcal_per_mol": 75.4}
{"radical": "CC(=O)N(C)CCC([O])=O", "anion": "CC(=O)N(C)CCC(=O)[O-]", "electron_affinity_kcal_per_mol": 85.8}